Proton affinities of N#Cc1nccc(C(=O)O)n1, computed (isolated molecules, 298.15 K, from a machine-learned potential, ±0.02 eV):

| ion formed | atom | proton affinity (eV) |
| --- | --- | --- |
| N#Cc1nccc(C(=O)O)[nH+]1 | N | 8.573 |
| N#Cc1nc(C(=O)O)cc[nH+]1 | N | 8.415 |
| N#Cc1nccc(C(O)=[OH+])n1 | O | 8.045 |
| [NH+]#Cc1nccc(C(=O)O)n1 | N | 7.973 |
| N#Cc1nccc(C(=O)[OH2+])n1 | O | 7.256 |